## Enthalpies of isomers, calculated (gas phase, 298.15 K, from a machine-learned potential, ±1.4 kJ/mol)

### C16H28F2N2O3

isomer	enthalpy above the lowest of these (kJ/mol)
COC(F)(F)[C@H]1C[C@H](N(C)C)CCC[C@H](N(C(C)=O)C(C)=O)C1	0
COC(F)(F)[C@H]1C[C@@H](N(C)C)CCC[C@H](N(C(C)=O)C(C)=O)C1	4
COC(F)(F)[C@H]1C[C@@H](N(C)C)CCC[C@@H](N(C(C)=O)C(C)=O)C1	12
COC(F)(F)[C@H]1C[C@H](N(C)C)CCC[C@@H](N(C(C)=O)C(C)=O)C1	17

### C3H4BrF2N

isomer	enthalpy above the lowest of these (kJ/mol)
FC(F)[C@H]1N[C@@H]1Br	0
FC(F)[N@]1C[C@H]1Br	3

### C9H13N3O2

isomer	enthalpy above the lowest of these (kJ/mol)
O=C(OC1CCCCC1)c1cnn[nH]1	0
CO[C@H]1CC[C@H](Oc2ncncn2)C1	16
CN(C)c1cccc(NC[N+](=O)[O-])c1	259